Heats of reaction, computed (gas phase, 298.15 K, ±2 kJ/mol)

| reaction | type | reaction enthalpy (kJ/mol) | ΔG (kJ/mol) |
| --- | --- | --- | --- |
| N=CC=CC(F)(F)F + hydrogen bromide (Br) → N=CC(Br)CC(F)(F)F | addition of hydrogen bromide to the C=C bond | -63 | -17 |